Bonds broken and formed, calculated (isolated molecules, 298.15 K, bond dissociation enthalpies in kcal/mol, ±0.4 kcal/mol)

N#CC(O)CBr + [H][H] -> C#N + OCCBr; broken C-C in N#CC(O)CBr 107.7, H-H in [H][H] 104.1; formed C-H in C#N 126.3, C-H in OCCBr 92.0; ΔH 211.8 - 218.3 = -6.5 kcal/mol